Distorted molecules: calculated forces (kJ/mol/nm, ±9) and positions (nm); atoms in the order of the SMILES, hydrogens last

# COc1ccc([C@H]2CC[C@H](F)CC2)cc1

Energy above the relaxed shape: 166.0 kJ/mol

{"atoms": ["C", "O", "C", "C", "C", "C", "C", "C", "C", "C", "F", "C", "C", "C", "C", "H", "H", "H", "H", "H", "H", "H", "H", "H", "H", "H", "H", "H", "H", "H", "H", "H"],
 "forces": [[-2704.0, -2917.0, 4260.0], [2246.0, 1970.0, -850.0], [-855.0, 170.0, 297.0], [-1698.0, -925.0, 1078.0], [1228.0, 688.0, -1628.0], [1302.0, 2145.0, -198.0], [-2619.0, -2300.0, 2905.0], [702.0, 1985.0, -555.0], [2074.0, -1349.0, -853.0], [-453.0, 1108.0, 503.0], [-697.0, -419.0, 573.0], [-900.0, 2166.0, -2243.0], [-1415.0, 6123.0, 264.0], [960.0, -3420.0, -904.0], [-1637.0, 975.0, 1146.0], [-1788.0, 2018.0, -2580.0], [74.0, 75.0, 90.0], [3430.0, -909.0, -1453.0], [307.0, 397.0, -73.0], [313.0, 24.0, 237.0], [148.0, 70.0, -182.0], [-506.0, -240.0, -762.0], [-320.0, -561.0, 86.0], [-35.0, 341.0, 653.0], [-439.0, 150.0, 253.0], [-1.0, -198.0, -197.0], [735.0, -1562.0, -194.0], [-125.0, -861.0, 1369.0], [396.0, -287.0, 65.0], [1705.0, -4863.0, -837.0], [646.0, 928.0, -111.0], [-73.0, -524.0, -162.0]],
 "positions": [[0.494, 0.1594, -0.1859], [0.4222, 0.0267, -0.1639], [0.2985, 0.0341, -0.1165], [0.2303, 0.1514, -0.0826], [0.0997, 0.1386, -0.023], [0.0342, 0.0166, -0.0118], [-0.1005, 0.018, 0.0385], [-0.2046, -0.0511, -0.0526], [-0.3493, -0.0483, 0.0022], [-0.3448, -0.1253, 0.1322], [-0.4731, -0.1176, 0.1828], [-0.2497, -0.0631, 0.2358], [-0.109, -0.0647, 0.1776], [0.1059, -0.0928, -0.0476], [0.237, -0.0901, -0.1018], [0.4388, 0.2135, -0.249], [0.5002, 0.2091, -0.0896], [0.5838, 0.1308, -0.2171], [0.2706, 0.2492, -0.0952], [0.0406, 0.2284, -0.0069], [-0.1354, 0.1187, 0.0621], [-0.1962, 0.0153, -0.138], [-0.1635, -0.1456, -0.0845], [-0.4124, -0.0972, -0.0744], [-0.3743, 0.0558, 0.0155], [-0.3204, -0.2302, 0.1181], [-0.2886, 0.0448, 0.2533], [-0.2553, -0.1142, 0.3267], [-0.0433, -0.0157, 0.2488], [-0.0834, -0.1564, 0.1573], [0.0559, -0.1931, -0.0375], [0.2966, -0.1762, -0.1226]]}

# C#CCC[C@@H](C=O)CO

Energy above the relaxed shape: 28.2 kJ/mol

{"atoms": ["C", "C", "C", "C", "C", "C", "O", "C", "O", "H", "H", "H", "H", "H", "H", "H", "H", "H", "H"],
 "forces": [[2745.0, 2495.0, 2687.0], [-3037.0, -2916.0, -2937.0], [1900.0, 1143.0, 389.0], [-1397.0, 4.0, 92.0], [820.0, 564.0, -942.0], [3178.0, -1015.0, 859.0], [-2806.0, 829.0, -822.0], [-279.0, 66.0, 258.0], [56.0, 200.0, 407.0], [-162.0, -123.0, -195.0], [-831.0, -388.0, 374.0], [180.0, -425.0, -63.0], [126.0, 59.0, 143.0], [154.0, 448.0, 42.0], [-413.0, -504.0, -162.0], [-100.0, 29.0, -5.0], [-312.0, 100.0, 53.0], [114.0, -382.0, -202.0], [64.0, -185.0, 22.0]],
 "positions": [[0.2652, -0.0056, 0.1864], [0.1943, -0.0694, 0.1192], [0.1048, -0.1513, 0.0314], [0.0497, -0.0689, -0.0825], [-0.0361, 0.0497, -0.0294], [-0.0656, 0.1416, -0.147], [-0.1709, 0.1769, -0.1847], [-0.1629, 0.0075, 0.0383], [-0.238, 0.1176, 0.0848], [0.3292, 0.0511, 0.2504], [0.0301, -0.1944, 0.093], [0.1644, -0.231, -0.0099], [0.1279, -0.0339, -0.1496], [-0.0148, -0.1375, -0.1408], [0.0283, 0.1126, 0.0368], [0.0273, 0.1743, -0.1993], [-0.1373, -0.0552, 0.1239], [-0.2258, -0.0488, -0.0301], [-0.2648, 0.169, 0.0079]]}

# CC/C=C\[C@@H](C=O)CCl

Energy above the relaxed shape: 24.9 kJ/mol

{"atoms": ["C", "C", "C", "C", "C", "C", "O", "C", "Cl", "H", "H", "H", "H", "H", "H", "H", "H", "H", "H", "H"],
 "forces": [[1213.0, 1028.0, -143.0], [1269.0, -242.0, -1283.0], [-2108.0, -218.0, 2433.0], [305.0, 341.0, -958.0], [-184.0, -1364.0, -508.0], [-691.0, 1032.0, -209.0], [1041.0, -276.0, 84.0], [757.0, -560.0, 1799.0], [-316.0, 577.0, -4.0], [-398.0, 20.0, -192.0], [-790.0, -1079.0, 143.0], [-148.0, 136.0, 310.0], [-512.0, -8.0, 835.0], [-150.0, 28.0, 70.0], [716.0, 264.0, -1588.0], [329.0, 23.0, 162.0], [-57.0, -136.0, 347.0], [-240.0, 135.0, 192.0], [-483.0, 178.0, -1154.0], [447.0, 119.0, -336.0]],
 "positions": [[0.2676, -0.0877, -0.0113], [0.184, 0.0387, 0.0167], [0.0888, 0.0609, -0.0961], [-0.0457, 0.0534, -0.0819], [-0.1268, 0.0232, 0.0407], [-0.2088, 0.1412, 0.0784], [-0.3305, 0.149, 0.077], [-0.2198, -0.0968, 0.0152], [-0.124, -0.2501, -0.0051], [0.3478, -0.1013, 0.0631], [0.2065, -0.1732, -0.0149], [0.3168, -0.0815, -0.1097], [0.1357, 0.0288, 0.1103], [0.2536, 0.1229, 0.023], [0.127, 0.0862, -0.1891], [-0.1091, 0.0686, -0.1702], [-0.0581, 0.0024, 0.1219], [-0.1452, 0.2288, 0.1008], [-0.2808, -0.0845, -0.0695], [-0.2874, -0.1144, 0.1007]]}